Enthalpies of isomers, calculated (gas phase, 298.15 K):

C6H11NO (±0.008 eV):

| isomer | relative enthalpy (eV) |
| --- | --- |
| OC[C@@H]1N[C@H]1C1CC1 | 0.000 |
| OC[C@@H]1N[C@@H]1C1CC1 | 0.000 |

C16H15NO (±0.03 eV):

| isomer | relative enthalpy (eV) |
| --- | --- |
| COc1ccc(/N=C/C=C/c2ccccc2)cc1 | 0.617 |
| COc1ccc(/C=C/C=N/c2ccccc2)cc1 | 0.580 |
| Cc1ccc(/N=C/C=C/Oc2ccccc2)cc1 | 0.577 |
| Nc1ccc([C@@H](C=O)/C=C/c2ccccc2)cc1 | 0.000 |

C10H13N5O5S2 (±0.014 eV):

| isomer | relative enthalpy (eV) |
| --- | --- |
| CC(=O)N[C@@]1(S(N)(=O)=O)CCS[C@H]1OC(=O)c1cnncn1 | 0.056 |
| CC(=O)N[C@@]1(S(N)(=O)=O)CCS[C@@H]1OC(=O)c1cnncn1 | 0.000 |

C12H15NO (±0.01 eV):

| isomer | relative enthalpy (eV) |
| --- | --- |
| C=CCOC/C=C\c1ccc(N)cc1 | 0.063 |
| C=CCOC/C=C/c1ccc(N)cc1 | 0.000 |